A distorted molecule, computed positions (Å), relaxed positions (Å), forces (eV/Å, ±0.009) and work on the way back, half of force times distance (eV). Atoms in the order of the SMILES, hydrogens last

CC#C[C@@H]1C(=O)N[C@@H]1c1ccc(Cl)cc1

atom x y z x0 y0 z0 Fx Fy Fz work
C1 2.322 -2.627 0.328 2.288 -2.640 0.361 -3.152 0.197 -0.798 0.039
C2 2.017 -1.292 -0.161 2.045 -1.302 -0.165 1.647 -6.033 2.200 0.049
C3 1.837 -0.225 -0.548 1.838 -0.195 -0.595 -0.885 5.945 -2.597 0.150
C4 1.600 1.083 -1.083 1.540 1.138 -1.073 -2.533 0.606 0.783 0.097
C5 1.892 2.257 -0.167 1.920 2.318 -0.141 2.151 1.195 0.401 0.072
O6 2.908 2.736 0.262 2.938 2.762 0.307 0.628 -0.290 0.221 0.011
N7 0.653 2.717 -0.067 0.609 2.692 -0.033 -4.158 0.334 -0.141 0.085
C8 0.034 1.635 -0.943 0.059 1.656 -0.902 2.546 0.069 2.771 0.089
C9 -0.953 0.763 -0.317 -0.928 0.720 -0.277 -1.102 -1.407 0.247 0.021
C10 -0.876 0.438 1.046 -0.887 0.423 1.084 -1.198 -1.228 0.533 0.026
C11 -1.775 -0.529 1.591 -1.774 -0.490 1.638 1.595 1.568 1.686 0.071
C12 -2.732 -1.115 0.802 -2.704 -1.116 0.819 -0.552 -1.630 2.615 0.015
Cl13 -3.861 -2.270 1.549 -3.808 -2.260 1.502 0.529 0.517 -0.320 0.024
C14 -2.794 -0.908 -0.500 -2.765 -0.837 -0.539 1.894 3.345 -3.738 0.219
C15 -1.926 0.102 -1.112 -1.875 0.086 -1.077 0.062 -0.937 1.935 0.043
H16 1.420 -2.965 0.852 1.392 -3.028 0.842 0.002 -0.236 -0.219 0.009
H17 3.034 -2.665 1.053 3.091 -2.623 1.097 2.387 0.178 1.697 0.109
H18 2.514 -3.319 -0.462 2.571 -3.324 -0.437 0.265 -0.366 -0.509 0.002
H19 1.901 1.269 -2.089 1.918 1.300 -2.082 0.582 -0.141 -0.586 0.001
H20 0.133 3.523 0.428 0.186 3.501 0.392 1.760 -1.852 -1.077 0.086
H21 -0.321 2.018 -1.812 -0.339 2.050 -1.838 -0.871 1.165 -2.759 0.062
H22 -0.158 0.904 1.718 -0.153 0.905 1.715 -0.095 -0.095 -0.315 0.000
H23 -1.723 -0.752 2.692 -1.746 -0.721 2.693 -0.106 0.199 -1.384 0.004
H24 -3.478 -1.351 -1.146 -3.499 -1.329 -1.158 -1.160 -0.895 -0.683 0.006
H25 -1.959 0.329 -2.171 -1.919 0.311 -2.135 -0.235 -0.207 0.038 -0.002

Sum of the work: 1.288 eV. Energy above the relaxed shape: 1.287 eV